## Computed enthalpies of homolysis of C=Cc1c[nH]c2cc(-c3ccccc3)ccc12 (isolated molecules, 298.15 K, machine-learned potential, ±0.6 kcal/mol)

bond: radicals formed | enthalpy of homolysis (kcal/mol)
N-H: C=CC1=C[N]c2cc(-c3ccccc3)ccc21 + [H] | 85.5
C-H: C=[C]c1c[nH]c2cc(-c3ccccc3)ccc12 + [H] | 103.3
C-H: C=Cc1c[nH]c2cc(-c3ccccc3)c[c]c12 + [H] | 111.6
C-H: [CH]=Cc1c[nH]c2cc(-c3ccccc3)ccc12 + [H] | 111.8
C-H: C=Cc1c[nH]c2cc(-c3[c]cccc3)ccc12 + [H] | 112.3
C-H: C=Cc1c[nH]c2cc(-c3c[c]ccc3)ccc12 + [H] | 112.4
C-H: C=Cc1c[nH]c2cc(-c3ccccc3)[c]cc12 + [H] | 112.8
C-H: C=Cc1c[nH]c2cc(-c3cc[c]cc3)ccc12 + [H] | 112.9
C-H: C=Cc1c[nH]c2[c]c(-c3ccccc3)ccc12 + [H] | 113.4
C-C: C=Cc1c[nH]c2c[c]ccc12 + [c]1ccccc1 | 118.4
C-H: C=Cc1[c][nH]c2cc(-c3ccccc3)ccc12 + [H] | 119.3
C-C: [CH]=C + [c]1c[nH]c2cc(-c3ccccc3)ccc12 | 123.6